**Bond strengths, calculated (isolated molecules, 298.15 K, some bonds left out, from a machine-learned potential, ±0.5 kcal/mol)**

CC(=O)CC(N)CC1CC1:

bond,radicals formed,bond dissociation enthalpy (kcal/mol)
C-C,[CH2]C(C)=O + N[CH]CC1CC1,78.8
C-C,CC(=O)C[CH]N + [CH2]C1CC1,80.3
C-C,methyl radical ([CH3]) + NC(C[C]=O)CC1CC1,85.6
C-C,acetyl radical (C[C]=O) + [CH2]C(N)CC1CC1,85.9
C-N,CC(=O)C[CH]CC1CC1 + amino radical ([NH2]),87.6
C-H,CC(=O)C[C](N)CC1CC1 + hydrogen atom ([H]),91.0
C-H,CC(=O)[CH]C(N)CC1CC1 + hydrogen atom ([H]),93.9
C-H,CC(=O)CC(N)[CH]C1CC1 + hydrogen atom ([H]),98.3
C-H,[CH2]C(=O)CC(N)CC1CC1 + hydrogen atom ([H]),98.3
C-C,[CH2]C(N)CC(C)=O + [CH]1CC1,99.3
N-H,CC(=O)CC([NH])CC1CC1 + hydrogen atom ([H]),101.5
C-H,CC(=O)CC(N)C[C]1CC1 + hydrogen atom ([H]),105.9
C-H,CC(=O)CC(N)CC1[CH]C1 + hydrogen atom ([H]),108.7

CC(=O)C(N)(O)Cc1ccc(C#N)cc1:

bond,radicals formed,bond dissociation enthalpy (kcal/mol)
C-C,CC(=O)[C](N)O + [CH2]c1ccc(C#N)cc1,54.6
C-N,CC(=O)[C](O)Cc1ccc(C#N)cc1 + amino radical ([NH2]),73.3
C-C,acetyl radical (C[C]=O) + N#Cc1ccc(C[C](N)O)cc1,79.9
C-O,CC(=O)[C](N)Cc1ccc(C#N)cc1 + hydroxyl radical ([OH]),80.3
C-C,methyl radical ([CH3]) + N#Cc1ccc(CC(N)(O)[C]=O)cc1,88.3
C-H,CC(=O)C(N)(O)[CH]c1ccc(C#N)cc1 + hydrogen atom ([H]),89.9
C-H,[CH2]C(=O)C(N)(O)Cc1ccc(C#N)cc1 + hydrogen atom ([H]),95.2
N-H,CC(=O)C([NH])(O)Cc1ccc(C#N)cc1 + hydrogen atom ([H]),102.2
C-C,[CH2]C(N)(O)C(C)=O + N#Cc1cc[c]cc1,104.4
C-H,CC(=O)C(N)(O)Cc1[c]cc(C#N)cc1 + hydrogen atom ([H]),112.5
C-H,CC(=O)C(N)(O)Cc1c[c]c(C#N)cc1 + hydrogen atom ([H]),114.4
C-C,CC(=O)C(N)(O)Cc1cc[c]cc1 + [C]#N,134.0

CC(=O)OC1CC1C1CCC1:

bond,radicals formed,bond dissociation enthalpy (kcal/mol)
C-O,acetyl radical (C[C]=O) + [O]C1CC1C1CCC1,85.3
C-C,methyl radical ([CH3]) + O=[C]OC1CC1C1CCC1,94.3
C-O,CC([O])=O + [CH]1CC1C1CCC1,96.5
C-H,CC(=O)OC1CC1[C]1CCC1 + hydrogen atom ([H]),96.5
C-H,[CH2]C(=O)OC1CC1C1CCC1 + hydrogen atom ([H]),98.3
C-C,CC(=O)OC1[CH]C1 + [CH]1CCC1,100.1
C-H,CC(=O)OC1CC1C1C[CH]C1 + hydrogen atom ([H]),100.1
C-H,CC(=O)OC1CC1C1[CH]CC1 + hydrogen atom ([H]),100.4
C-H,CC(=O)OC1C[C]1C1CCC1 + hydrogen atom ([H]),105.4
C-H,CC(=O)O[C]1CC1C1CCC1 + hydrogen atom ([H]),106.4
C-H,CC(=O)OC1[CH]C1C1CCC1 + hydrogen atom ([H]),108.7

COC(=O)CC(=O)NC[N+](=O)[O-]:

bond,radicals formed,bond dissociation enthalpy (kcal/mol)
C-N,[CH2]NC(=O)CC(=O)OC + O=[N+][O-],55.3
C-C,[CH2]C(=O)OC + O=[C]NC[N+](=O)[O-],87.7
C-H,COC(=O)CC(=O)N[CH][N+](=O)[O-] + hydrogen atom ([H]),89.2
C-C,CO[C]=O + [CH2]C(=O)NC[N+](=O)[O-],91.0
C-O,methyl radical ([CH3]) + [O]C(=O)CC(=O)NC[N+](=O)[O-],91.3
C-H,COC(=O)[CH]C(=O)NC[N+](=O)[O-] + hydrogen atom ([H]),93.3
C-N,COC(=O)C[C]=O + [NH]C[N+](=O)[O-],99.6
C-N,COC(=O)CC([NH])=O + [CH2][N+](=O)[O-],99.8
C-H,[CH2]OC(=O)CC(=O)NC[N+](=O)[O-] + hydrogen atom ([H]),100.4
C-O,methoxy radical (C[O]) + O=[C]CC(=O)NC[N+](=O)[O-],102.8
N-H,COC(=O)CC(=O)[N]C[N+](=O)[O-] + hydrogen atom ([H]),113.4

O=C(Nc1ccc(Cl)cc1)NC1CCC1:

bond,radicals formed,bond dissociation enthalpy (kcal/mol)
C-N,O=[C]NC1CCC1 + [NH]c1ccc(Cl)cc1,80.1
N-H,O=C([N]c1ccc(Cl)cc1)NC1CCC1 + hydrogen atom ([H]),90.5
C-N,[NH]C(=O)Nc1ccc(Cl)cc1 + [CH]1CCC1,92.2
C-H,O=C(N[C]1CCC1)Nc1ccc(Cl)cc1 + hydrogen atom ([H]),93.4
C-N,O=[C]Nc1ccc(Cl)cc1 + [NH]C1CCC1,93.6
C-Cl,O=C(Nc1cc[c]cc1)NC1CCC1 + chlorine atom ([Cl]),97.4
N-H,O=C([N]C1CCC1)Nc1ccc(Cl)cc1 + hydrogen atom ([H]),99.3
C-H,O=C(Nc1ccc(Cl)cc1)NC1[CH]CC1 + hydrogen atom ([H]),101.0
C-H,O=C(Nc1ccc(Cl)cc1)NC1C[CH]C1 + hydrogen atom ([H]),101.1
C-N,[NH]C(=O)NC1CCC1 + Clc1cc[c]cc1,104.9
C-H,O=C(Nc1[c]cc(Cl)cc1)NC1CCC1 + hydrogen atom ([H]),112.0
C-H,O=C(Nc1c[c]c(Cl)cc1)NC1CCC1 + hydrogen atom ([H]),114.2

COC(=O)NC(=S)NN(C)C:

bond,radicals formed,bond dissociation enthalpy (kcal/mol)
N-N,COC(=O)NC([NH])=S + C[N]C,55.8
C-N,C[N]NC(=S)NC(=O)OC + methyl radical ([CH3]),67.1
C-O,methyl radical ([CH3]) + CN(C)NC(=S)NC([O])=O,72.7
C-N,COC(=O)N[C]=S + CN(C)[NH],75.6
N-H,COC(=O)NC(=S)[N]N(C)C + hydrogen atom ([H]),84.3
C-N,CO[C]=O + CN(C)NC([NH])=S,90.8
C-H,[CH2]N(C)NC(=S)NC(=O)OC + hydrogen atom ([H]),93.4
N-H,COC(=O)[N]C(=S)NN(C)C + hydrogen atom ([H]),94.1
C-N,COC([NH])=O + CN(C)N[C]=S,96.1
C-H,[CH2]OC(=O)NC(=S)NN(C)C + hydrogen atom ([H]),100.1
C-O,methoxy radical (C[O]) + CN(C)NC(=S)N[C]=O,100.5

Clc1cc(-c2ccccc2)n[nH]1:

bond,radicals formed,bond dissociation enthalpy (kcal/mol)
N-H,ClC1=CC(c2ccccc2)=N[N]1 + hydrogen atom ([H]),97.7
C-Cl,chlorine atom ([Cl]) + [c]1cc(-c2ccccc2)n[nH]1,100.6
C-H,Clc1cc(-c2[c]cccc2)n[nH]1 + hydrogen atom ([H]),112.3
C-H,Clc1cc(-c2c[c]ccc2)n[nH]1 + hydrogen atom ([H]),112.6
C-H,Clc1cc(-c2cc[c]cc2)n[nH]1 + hydrogen atom ([H]),112.9
C-H,Clc1[c]c(-c2ccccc2)n[nH]1 + hydrogen atom ([H]),121.1
C-C,Clc1c[c]n[nH]1 + phenyl radical ([c]1ccccc1),124.0

O=S(=O)(c1ccccc1)C1CSc2cnccc21:

bond,radicals formed,bond dissociation enthalpy (kcal/mol)
C-S,O=[S](=O)c1ccccc1 + [CH]1CSc2cnccc21,57.7
C-S,O=[S](=O)C1CSc2cnccc21 + phenyl radical ([c]1ccccc1),83.7
C-H,O=S(=O)([C]1CSc2cnccc21)c1ccccc1 + hydrogen atom ([H]),86.8
C-H,O=S(=O)(c1ccccc1)C1[CH]Sc2cnccc21 + hydrogen atom ([H]),88.7
C-H,O=S(=O)(c1ccccc1)C1CSc2[c]nccc21 + hydrogen atom ([H]),107.7
C-H,O=S(=O)(c1ccccc1)C1CSc2cn[c]cc21 + hydrogen atom ([H]),108.3
C-H,O=S(=O)(c1cc[c]cc1)C1CSc2cnccc21 + hydrogen atom ([H]),113.0
C-H,O=S(=O)(c1c[c]ccc1)C1CSc2cnccc21 + hydrogen atom ([H]),113.3
C-H,O=S(=O)(c1[c]cccc1)C1CSc2cnccc21 + hydrogen atom ([H]),114.4
C-H,O=S(=O)(c1ccccc1)C1CSc2cnc[c]c21 + hydrogen atom ([H]),114.5